# Conformers (calculated, gas phase, atoms numbered as in the SMILES, hydrogens last, ±0.004 eV)

## O=C(Nc1cnno1)[C@@]12CCSC[C@H]1CCN2

conformer: shape | ΔE (eV)
- 1: O1-C2-N3-C4 0°; C2-N3-C4-C5 1°; O1-C2-C9-C10 -76°; C2 on C9 axial; N17 on C9 equatorial; C15 on C14 equatorial; hydrogen bond N3-H···N17 2.04 Å | 0.000
- 2: O1-C2-N3-C4 2°; C2-N3-C4-C5 175°; O1-C2-C9-C10 -76°; C2 on C9 axial; N17 on C9 equatorial; C15 on C14 equatorial; hydrogen bond N3-H···N17 1.99 Å | 0.231
- 3: O1-C2-N3-C4 1°; C2-N3-C4-C5 -1°; O1-C2-C9-C10 127° | 0.238

## CS(=O)(=O)COC(=O)/C=C/OC(F)(F)F

- 1: C1-S2-C5-O6 -69°; S2-C5-O6-C7 96°; C5-O6-C7-O8 -2°; O6-C7-C9-C10 180°; C9-C10-O11-C12 179° | 0.000
- 2: C1-S2-C5-O6 -71°; S2-C5-O6-C7 96°; C5-O6-C7-O8 2°; O6-C7-C9-C10 5°; C9-C10-O11-C12 178° | 0.008
- 3: C1-S2-C5-O6 101°; S2-C5-O6-C7 -79°; C5-O6-C7-O8 -4°; O6-C7-C9-C10 -7°; C9-C10-O11-C12 -179° | 0.020
- 4: C1-S2-C5-O6 63°; S2-C5-O6-C7 101°; C5-O6-C7-O8 6°; O6-C7-C9-C10 178°; C9-C10-O11-C12 176° | 0.022
- 5: C1-S2-C5-O6 -69°; S2-C5-O6-C7 97°; C5-O6-C7-O8 -1°; O6-C7-C9-C10 -180°; C9-C10-O11-C12 -1° | 0.043

## COCc1cccc(C(N)=O)c1

- 1: C1-O2-C3-C4 70°; O2-C3-C4-C5 -132°; C7-C8-C9-N10 162°; C8-C9-N10-H21 -172° | 0.000
- 2: C1-O2-C3-C4 69°; O2-C3-C4-C5 46°; C7-C8-C9-N10 20°; C8-C9-N10-H21 172° | 0.001
- 3: C1-O2-C3-C4 69°; O2-C3-C4-C5 49°; C7-C8-C9-N10 -18°; C8-C9-N10-H21 -172° | 0.005
- 4: C1-O2-C3-C4 177°; O2-C3-C4-C5 156°; C7-C8-C9-N10 -161°; C8-C9-N10-H21 172° | 0.006
- 5: C1-O2-C3-C4 180°; O2-C3-C4-C5 -23°; C7-C8-C9-N10 -19°; C8-C9-N10-H21 -22° | 0.016

## CC[C@@H]1CCN(c2ccccc2)C(=O)C1

- 1: C1-C2-C3-C4 -178°; C5-N6-C7-C8 34° | 0.000
- 2: C1-C2-C3-C4 -58°; C5-N6-C7-C8 143° | 0.032
- 3: C1-C2-C3-C4 55°; C5-N6-C7-C8 -145° | 0.042
- 4: C1-C2-C3-C4 -173°; C5-N6-C7-C8 145° | 0.088
- 5: C1-C2-C3-C4 -65°; C5-N6-C7-C8 42° | 0.097

## N[C@@H](S)C(=O)OCC(F)(F)F

- 1: H12-N1-C2-S3 -74°; N1-C2-S3-H15 63°; N1-C2-C4-O5 -36°; C2-C4-O6-C7 174°; C4-O6-C7-C8 -99° | 0.000
- 2: H12-N1-C2-S3 51°; N1-C2-S3-H15 -171°; N1-C2-C4-O5 -24°; C2-C4-O6-C7 175°; C4-O6-C7-C8 -176° | 0.030
- 3: H12-N1-C2-S3 56°; N1-C2-S3-H15 62°; N1-C2-C4-O5 131°; C2-C4-O6-C7 -179°; C4-O6-C7-C8 -180° | 0.036
- 4: H12-N1-C2-S3 -63°; N1-C2-S3-H15 64°; N1-C2-C4-O5 132°; C2-C4-O6-C7 -175°; C4-O6-C7-C8 104° | 0.047
- 5: H12-N1-C2-S3 -64°; N1-C2-S3-H15 63°; N1-C2-C4-O5 131°; C2-C4-O6-C7 179°; C4-O6-C7-C8 -104° | 0.059

## CS/C(CC(C)(C)C)=N\O

- 1: C1-S2-C3-C4 -143°; S2-C3-C4-C5 97°; C3-C4-C5-C6 68°; C3-N9-O10-H25 177° | 0.000
- 2: C1-S2-C3-C4 -144°; S2-C3-C4-C5 94°; C3-C4-C5-C6 -176°; C3-N9-O10-H25 177° | 0.000
- 3: C1-S2-C3-C4 -89°; S2-C3-C4-C5 -90°; C3-C4-C5-C6 53°; C3-N9-O10-H25 4° | 0.079
- 4: C1-S2-C3-C4 115°; S2-C3-C4-C5 -80°; C3-C4-C5-C6 -50°; C3-N9-O10-H25 -14° | 0.111